**Calculated electron affinities of radicals (gas phase, 298.15 K, machine-learned potential, ±0.5 kcal/mol)**

radical: anion | electron affinity (kcal/mol)
- C#Cc1ccc2c([S])c[nH]c2c1: C#Cc1ccc2c([S-])c[nH]c2c1 | 48.9
- C#Cc1ccc2c(c1)[N]C=C2S: C#Cc1ccc2c(S)c[n-]c2c1 | 63.3
- [C]#Cc1ccc2c(S)c[nH]c2c1: [C-]#Cc1ccc2c(S)c[nH]c2c1 | 71.6